**Geometry and vibrations of C[S@](=O)[C@@H]1C(=O)OC[C@H]1c1ccncc1, C10H11NO3S, computed (isolated molecules, Å, at the energy minimum)**

Frequencies (harmonic, cm-1): 33, 42, 59, 75, 133, 154, 193, 226, 233, 247, 289, 328, 350, 376, 382, 494, 556, 572, 623, 674, 686, 705, 758, 772, 792, 822, 874, 890, 891, 962, 966, 977, 985, 1008, 1009, 1030, 1056, 1094, 1096, 1112, 1120, 1180, 1194, 1226, 1235, 1244, 1246, 1282, 1301, 1338, 1353, 1399, 1405, 1451, 1459, 1472, 1529, 1533, 1611, 1647, 1832, 3043, 3074, 3087, 3111, 3145, 3153, 3163, 3173, 3174, 3190, 3192
Zero-point energy: 5.461 eV
Entropy at 298.15 K (vibrations below 60 cm^-1 counted as 60): 489.5 J/(mol K)
Rotational constants (GHz): 0.933, 0.374, 0.317

26
C10H11NO3S
C 0.4020 -0.0446 3.6980
H -0.9949 2.7685 0.0744
O -1.9671 -0.1350 2.5231
H 1.7645 -0.9649 -3.8277
N 0.2090 -2.2019 -3.3081
H -1.7525 0.5167 0.0927
C -0.3443 2.0812 -0.4643
O 1.0014 2.2735 0.0115
H 0.0409 0.1350 4.7070
C -0.6998 0.6222 -0.1697
H -0.3547 2.3218 -1.5231
H 1.3838 0.4024 3.5497
O 2.3729 1.3098 1.4960
C 0.1806 0.3428 1.0490
H -1.9801 -1.6883 -0.7995
S -0.7641 0.7255 2.5787
C -0.3782 -0.3347 -1.2893
C -0.8121 -2.3786 -2.4657
C 0.9379 -1.0966 -3.1417
H 1.3308 0.7264 -2.0881
C -1.1407 -1.4875 -1.4520
C 1.3296 1.3218 0.9096
H 0.4144 -1.1117 3.4839
H 0.5292 -0.6849 1.1276
C 0.6904 -0.1426 -2.1608
H -1.3987 -3.2763 -2.6112